# Conformers, computed (isolated molecules, atoms numbered as in the SMILES, hydrogens last, ±0.4 kJ/mol)

## C[S@@](=O)/C=C/C=N\c1ccco1

conformer  shape                                                    relative energy (kJ/mol)
1          C1-S2-C4-C5 -119°; C4-C5-C6-N7 -179°; C6-N7-C8-C9 -178°  0.00
2          C1-S2-C4-C5 115°; C4-C5-C6-N7 176°; C6-N7-C8-C9 180°     7.36

## C[S@@](=O)/N=C\C=C/C(N)=O

conformer  shape                                                                                                      relative energy (kJ/mol)
1          C1-S2-N4-C5 -130°; N4-C5-C6-C7 179°; C6-C7-C8-N9 173°; C7-C8-N9-H17 -6°                                    0.00
2          C1-S2-N4-C5 -132°; N4-C5-C6-C7 176°; C6-C7-C8-N9 -54°; C7-C8-N9-H17 -171°                                  8.82
3          C1-S2-N4-C5 -131°; N4-C5-C6-C7 -174°; C6-C7-C8-N9 55°; C7-C8-N9-H17 15°                                    9.09
4          C1-S2-N4-C5 -180°; N4-C5-C6-C7 110°; C6-C7-C8-N9 -44°; C7-C8-N9-H17 -175°; hydrogen bond N9-H···O3 1.94 Å  13.12

## C[S@@](=O)/N=C/C=C/CCl

conformer  shape                                                     relative energy (kJ/mol)
1          C1-S2-N4-C5 -121°; N4-C5-C6-C7 -180°; C6-C7-C8-Cl9 -119°  0.00
2          C1-S2-N4-C5 -121°; N4-C5-C6-C7 -178°; C6-C7-C8-Cl9 120°   0.26
3          C1-S2-N4-C5 -122°; N4-C5-C6-C7 -179°; C6-C7-C8-Cl9 0°     1.28